Distorted molecules, calculated positions (nm) and forces (kJ/mol/nm, ±9). Atoms in the order of the SMILES, hydrogens last

C#CC/C(CBr)=N\O:

Energy above the relaxed shape: 482.0 kJ/mol

atom x y z Fx Fy Fz
C1 -0.2943 -0.0501 -0.0558 16682 1512 -4278
C2 -0.1575 -0.0297 -0.0780 -12583 -1737 1858
C3 -0.0183 -0.0324 -0.0983 -5362 9405 2861
C4 0.0512 0.0132 0.0153 6397 5929 5110
C5 0.0207 0.0005 0.1642 889 -2012 -3480
Br6 0.0515 -0.1882 0.1861 -382 -1175 726
N7 0.1698 0.0950 0.0091 -4562 -3058 2383
O8 0.1958 0.1209 -0.1156 -874 -631 -3979
H9 -0.3805 -0.0503 -0.0175 -6127 55 2546
H10 0.0167 0.0332 -0.1648 754 2177 -3426
H11 0.0174 -0.1108 -0.1095 4930 -12929 -2766
H12 -0.0755 0.0285 0.1840 -2438 292 808
H13 0.0917 0.0413 0.2266 1338 1316 812
H14 0.2696 0.1748 -0.1340 1336 856 824

C#C/C=C/S[C@H](C=C)[C@@H]1CO1:

Energy above the relaxed shape: 296.0 kJ/mol

atom x y z Fx Fy Fz
C1 0.1605 0.2968 -0.3314 32 -1286 512
C2 0.1695 0.1909 -0.2739 340 1412 -172
C3 0.1970 0.0909 -0.1848 -1461 -5693 2471
C4 0.0940 0.0041 -0.1328 1184 3348 -2016
S5 0.1147 -0.1432 -0.0512 -326 27 1209
C6 -0.0338 -0.1331 0.0701 1867 -1102 109
C7 -0.1536 -0.1274 -0.0119 -755 -2845 -1504
C8 -0.2525 -0.0426 -0.0037 -259 1306 1335
C9 -0.0251 -0.0235 0.1796 2099 -2776 -10344
C10 0.0354 -0.0439 0.2957 4162 -6879 4408
O11 -0.1021 -0.0443 0.2763 -5389 463 5874
H12 0.1513 0.3763 -0.3942 -246 1571 -1140
H13 0.2938 0.0379 -0.1688 -190 1350 -366
H14 -0.0080 0.0347 -0.1586 107 -194 326
H15 -0.0212 -0.2347 0.1134 -313 547 58
H16 -0.1710 -0.2171 -0.0782 578 1061 436
H17 -0.2486 0.0288 0.0757 14 755 183
H18 -0.3442 -0.0438 -0.0555 -592 -372 -785
H19 -0.0127 0.0578 0.1231 -222 4176 -1180
H20 0.0770 -0.1683 0.3169 -939 3842 -496
H21 0.0869 0.0277 0.3502 308 1289 1084

CC(=O)O/C=C(/O)CS:

Energy above the relaxed shape: 346.6 kJ/mol

atom x y z Fx Fy Fz
C1 -0.0447 -0.1396 -0.2805 -2396 2575 -867
C2 -0.1143 -0.1180 -0.1450 5268 -1699 1950
O3 -0.2016 -0.1788 -0.0978 -3342 -565 -80
O4 -0.0171 -0.0653 -0.0468 -1265 602 -1718
C5 -0.0637 -0.0443 0.0827 13041 7617 -5129
C6 0.0126 0.0377 0.1619 -2933 -4003 -1311
O7 -0.0272 0.0204 0.2959 3191 5248 -111
C8 0.1332 0.1087 0.1206 1586 -1062 -2981
S9 0.1221 0.2823 0.1585 3189 188 2662
H10 0.0522 -0.1846 -0.2866 446 -128 854
H11 -0.1142 -0.1975 -0.3478 606 840 734
H12 -0.0371 -0.0301 -0.3128 184 -1531 -409
H13 -0.1348 -0.0828 0.1139 -11453 -6531 4612
H14 0.0182 0.1160 0.3199 -1953 -2957 757
H15 0.2233 0.0531 0.1599 -644 1342 301
H16 0.1578 0.1008 0.0034 -1171 -141 2430
H17 0.0219 0.3205 0.0943 -2356 206 -1693

C=C=CC=C:

Energy above the relaxed shape: 409.2 kJ/mol

atom x y z Fx Fy Fz
C1 -0.2029 0.1128 -0.1219 4590 4878 17160
C2 -0.0910 0.0688 -0.0607 -91 1071 -1507
C3 0.0312 0.0342 -0.0154 129 6251 -2934
C4 0.0467 -0.0805 0.0511 2713 -5884 5268
C5 0.1781 -0.1132 0.1133 -4874 -1216 -777
H6 -0.2681 0.1829 -0.0459 1212 -1773 -2305
H7 -0.2269 0.0893 -0.2011 -4286 -3752 -13449
H8 0.1356 0.1272 -0.0312 -3231 -3045 444
H9 -0.0599 -0.1500 0.0757 3475 1896 -867
H10 0.1812 -0.2117 0.1731 371 1885 -1006
H11 0.2590 -0.0415 0.1054 -8 -310 -29